## Vibrations, computed (isolated molecules, harmonic)

### N[C@H]1CC[C@@H](C(F)(F)F)C1, C6H10F3N

Vibrational wavenumbers, cm⁻¹: 35, 78, 144, 222, 247, 257, 319, 346, 427, 454, 511, 549, 593, 650, 658, 780, 839, 854, 900, 943, 955, 984, 1030, 1071, 1097, 1112, 1164, 1169, 1205, 1210, 1241, 1280, 1293, 1307, 1323, 1346, 1350, 1362, 1425, 1436, 1492, 1500, 1516, 1659, 3024, 3038, 3050, 3071, 3092, 3115, 3119, 3128, 3491, 3580
Zero-point energy: 103.0 kcal/mol
Entropy at 298.15 K (vibrations below 60 cm^-1 counted as 60): 399.5 J/(mol K)
Rotational constants (GHz): 2.614, 0.834, 0.752

### CCN1C[C@](O)(Br)[C@](NN)(P(C)C)[C@@H](O)C[C@@H]1S(N)(=O)=O, C10H24BrN4O4PS

Vibrational wavenumbers, cm⁻¹: 43, 59, 65, 73, 88, 103, 115, 124, 151, 157, 166, 178, 187, 195, 216, 216, 235, 245, 259, 277, 285, 298, 305, 314, 324, 334, 351, 351, 376, 384, 397, 402, 412, 418, 437, 464, 488, 495, 530, 542, 602, 638, 680, 697, 714, 728, 740, 757, 792, 819, 829, 839, 859, 884, 892, 901, 915, 923, 950, 958, 974, 1015, 1020, 1055, 1076, 1089, 1094, 1096, 1116, 1136, 1158, 1178, 1183, 1206, 1223, 1239, 1263, 1295, 1307, 1314, 1320, 1326, 1334, 1344, 1368, 1379, 1390, 1398, 1405, 1418, 1444, 1452, 1462, 1471, 1477, 1485, 1487, 1495, 1502, 1516, 1526, 1532, 1535, 1580, 1651, 3016, 3030, 3038, 3040, 3042, 3054, 3068, 3084, 3115, 3118, 3124, 3128, 3129, 3130, 3136, 3157, 3175, 3361, 3444, 3452, 3533, 3572, 3649, 3748
Zero-point energy: 234.2 kcal/mol
Entropy at 298.15 K (vibrations below 60 cm^-1 counted as 60): 673.5 J/(mol K)
Rotational constants (GHz): 0.315, 0.187, 0.159

### NC(=O)[C@]12CCN[C@H]1CCS[C@@H](C(F)F)CC2, C11H18F2N2OS

Vibrational wavenumbers, cm⁻¹: 44, 58, 68, 84, 100, 118, 143, 183, 204, 220, 257, 265, 308, 325, 365, 367, 394, 401, 406, 418, 455, 473, 513, 572, 608, 636, 668, 683, 714, 754, 776, 800, 805, 822, 848, 895, 921, 943, 951, 968, 1010, 1016, 1056, 1065, 1092, 1096, 1108, 1116, 1131, 1136, 1142, 1161, 1186, 1201, 1220, 1241, 1248, 1268, 1273, 1290, 1296, 1315, 1318, 1332, 1344, 1350, 1379, 1385, 1390, 1402, 1412, 1441, 1446, 1462, 1478, 1497, 1504, 1510, 1539, 1608, 1743, 3011, 3015, 3035, 3050, 3054, 3064, 3067, 3073, 3079, 3091, 3101, 3103, 3106, 3117, 3119, 3486, 3530, 3699
Zero-point energy: 185.2 kcal/mol
Entropy at 298.15 K (vibrations below 60 cm^-1 counted as 60): 535.8 J/(mol K)
Rotational constants (GHz): 0.705, 0.289, 0.234

### C#Cc1cccc2ccc(Cl)cc12, C12H7Cl

Vibrational wavenumbers, cm⁻¹: 79, 113, 127, 186, 224, 267, 348, 368, 391, 442, 474, 506, 514, 573, 573, 623, 648, 662, 666, 709, 761, 793, 846, 863, 876, 906, 930, 977, 992, 1046, 1084, 1114, 1161, 1186, 1221, 1250, 1286, 1341, 1394, 1411, 1472, 1476, 1536, 1622, 1628, 1663, 2162, 3182, 3185, 3198, 3211, 3211, 3215, 3461
Zero-point energy: 91.7 kcal/mol
Entropy at 298.15 K (vibrations below 60 cm^-1 counted as 60): 418.0 J/(mol K)
Rotational constants (GHz): 1.118, 0.551, 0.369

### CCC(OC)(OC)c1ccc(F)cc1, C11H15FO2

Vibrational wavenumbers, cm⁻¹: 48, 65, 99, 118, 140, 143, 172, 183, 202, 207, 271, 301, 330, 353, 394, 402, 425, 432, 480, 523, 587, 621, 642, 692, 741, 791, 833, 836, 856, 934, 965, 972, 987, 999, 1035, 1096, 1103, 1111, 1124, 1140, 1175, 1181, 1188, 1189, 1224, 1230, 1263, 1272, 1319, 1327, 1341, 1367, 1419, 1437, 1470, 1476, 1492, 1498, 1503, 1509, 1515, 1520, 1531, 1550, 1644, 1658, 3029, 3030, 3045, 3063, 3097, 3098, 3102, 3124, 3125, 3144, 3148, 3189, 3210, 3216, 3228
Zero-point energy: 152.2 kcal/mol
Entropy at 298.15 K (vibrations below 60 cm^-1 counted as 60): 492.7 J/(mol K)
Rotational constants (GHz): 1.253, 0.426, 0.400